Enthalpies of homolysis (computed, gas phase, 298.15 K, some bonds left out, machine-learned potential, ±2 kJ/mol):

C=CCCC(C=C)P(C)C

bond: radicals formed; enthalpy of homolysis (kJ/mol)
C-C: vinyl radical, [CH]=C + [CH2]CC(C=C)P(C)C; 422
C-C: allyl radical, [CH2]C=C + [CH2]C(C=C)P(C)C; 309
C-C: [CH2]CC=C + C=C[CH]P(C)C; 308
C-C: C=CCC[CH]P(C)C + vinyl radical, [CH]=C; 403
C-P: C=C[CH]CCC=C + C[P]C; 246
C-P: C=CCCC(C=C)[P]C + methyl radical, [CH3]; 311
C-H: [CH]=CCCC(C=C)P(C)C + hydrogen atom, [H]; 468
C-H: C=[C]CCC(C=C)P(C)C + hydrogen atom, [H]; 452
C-H: C=C[CH]CC(C=C)P(C)C + hydrogen atom, [H]; 360
C-H: C=CC[CH]C(C=C)P(C)C + hydrogen atom, [H]; 414
C-H: C=CCC[C](C=C)P(C)C + hydrogen atom, [H]; 350
C-H: C=[C]C(CCC=C)P(C)C + hydrogen atom, [H]; 451
C-H: [CH]=CC(CCC=C)P(C)C + hydrogen atom, [H]; 466
C-H: [CH2]P(C)C(C=C)CCC=C + hydrogen atom, [H]; 417

NC(=O)SC1(C(F)F)CCCO1

C-N: amino radical, [NH2] + O=[C]SC1(C(F)F)CCCO1; 392
C-S: N[C]=O + FC(F)C1([S])CCCO1; 311
C-C: NC(=O)S[C]1CCCO1 + F[CH]F; 352
C-F: NC(=O)SC1([CH]F)CCCO1 + fluorine atom, [F]; 499
N-H: [NH]C(=O)SC1(C(F)F)CCCO1 + hydrogen atom, [H]; 468
C-H: NC(=O)SC1([C](F)F)CCCO1 + hydrogen atom, [H]; 432
C-H: NC(=O)SC1(C(F)F)[CH]CCO1 + hydrogen atom, [H]; 409
C-H: NC(=O)SC1(C(F)F)C[CH]CO1 + hydrogen atom, [H]; 412
C-H: NC(=O)SC1(C(F)F)CC[CH]O1 + hydrogen atom, [H]; 400

C#CC1CC(=O)N(C#N)C1

C-C: [C]#C + N#CN1C[CH]CC1=O; 509
C-N: C#CC1C[N]C(=O)C1 + [C]#N; 484
C-H: [C]#CC1CC(=O)N(C#N)C1 + hydrogen atom, [H]; 561
C-H: C#C[C]1CC(=O)N(C#N)C1 + hydrogen atom, [H]; 363
C-H: C#CC1[CH]C(=O)N(C#N)C1 + hydrogen atom, [H]; 404
C-H: C#CC1[CH]N(C#N)C(=O)C1 + hydrogen atom, [H]; 406

O=S(=O)(c1ccc2ccccc2c1)c1cc2nccnc2nn1

C-S: O=[S](=O)c1cc2nccnc2nn1 + [c]1ccc2ccccc2c1; 359
C-S: O=[S](=O)c1ccc2ccccc2c1 + [c]1cc2nccnc2nn1; 324
C-H: O=S(=O)(c1[c]cc2ccccc2c1)c1cc2nccnc2nn1 + hydrogen atom, [H]; 480
C-H: O=S(=O)(c1c[c]c2ccccc2c1)c1cc2nccnc2nn1 + hydrogen atom, [H]; 475
C-H: O=S(=O)(c1ccc2[c]cccc2c1)c1cc2nccnc2nn1 + hydrogen atom, [H]; 475
C-H: O=S(=O)(c1ccc2c[c]ccc2c1)c1cc2nccnc2nn1 + hydrogen atom, [H]; 472
C-H: O=S(=O)(c1ccc2cc[c]cc2c1)c1cc2nccnc2nn1 + hydrogen atom, [H]; 473
C-H: O=S(=O)(c1ccc2ccc[c]c2c1)c1cc2nccnc2nn1 + hydrogen atom, [H]; 475
C-H: O=S(=O)(c1[c]c2ccccc2cc1)c1cc2nccnc2nn1 + hydrogen atom, [H]; 482
C-H: O=S(=O)(c1ccc2ccccc2c1)c1[c]c2nccnc2nn1 + hydrogen atom, [H]; 483
C-H: O=S(=O)(c1ccc2ccccc2c1)c1cc2n[c]cnc2nn1 + hydrogen atom, [H]; 449
C-H: O=S(=O)(c1ccc2ccccc2c1)c1cc2nc[c]nc2nn1 + hydrogen atom, [H]; 446

NCc1c[nH]c2cc(Cl)ccc12

C-N: amino radical, [NH2] + [CH2]c1c[nH]c2cc(Cl)ccc12; 304
C-C: [CH2]N + Clc1ccc2[c]c[nH]c2c1; 430
C-Cl: NCc1c[nH]c2c[c]ccc12 + chlorine atom, [Cl]; 406
N-H: [NH]Cc1c[nH]c2cc(Cl)ccc12 + hydrogen atom, [H]; 420
C-H: N[CH]c1c[nH]c2cc(Cl)ccc12 + hydrogen atom, [H]; 342
C-H: NCc1[c][nH]c2cc(Cl)ccc12 + hydrogen atom, [H]; 499
N-H: NCC1=C[N]c2cc(Cl)ccc21 + hydrogen atom, [H]; 379
C-H: NCc1c[nH]c2[c]c(Cl)ccc12 + hydrogen atom, [H]; 482
C-H: NCc1c[nH]c2cc(Cl)[c]cc12 + hydrogen atom, [H]; 480
C-H: NCc1c[nH]c2cc(Cl)c[c]c12 + hydrogen atom, [H]; 472

CC(=O)COC(=O)C(O)S(C)(=O)=O

C-C: methyl radical, [CH3] + CS(=O)(=O)C(O)C(=O)OC[C]=O; 364
C-C: acetyl radical, C[C]=O + [CH2]OC(=O)C(O)S(C)(=O)=O; 349
C-O: [CH2]C(C)=O + CS(=O)(=O)C(O)C([O])=O; 366
C-O: CC(=O)C[O] + CS(=O)(=O)C(O)[C]=O; 429
C-C: CC(=O)CO[C]=O + CS(=O)(=O)[CH]O; 362
C-O: CC(=O)COC(=O)[CH]S(C)(=O)=O + hydroxyl radical, [OH]; 393
C-S: CC(=O)COC(=O)[CH]O + C[S](=O)=O; 226
C-S: CC(=O)COC(=O)C(O)[S](=O)=O + methyl radical, [CH3]; 300
C-H: [CH2]C(=O)COC(=O)C(O)S(C)(=O)=O + hydrogen atom, [H]; 402
C-H: CC(=O)[CH]OC(=O)C(O)S(C)(=O)=O + hydrogen atom, [H]; 385
C-H: CC(=O)COC(=O)[C](O)S(C)(=O)=O + hydrogen atom, [H]; 376
C-H: [CH2]S(=O)(=O)C(O)C(=O)OCC(C)=O + hydrogen atom, [H]; 439

COC(=O)N1CCC(SC)C1

C-O: methyl radical, [CH3] + CSC1CCN(C([O])=O)C1; 361
C-O: methoxy radical, C[O] + CSC1CCN([C]=O)C1; 416
C-N: CO[C]=O + CSC1CC[N]C1; 403
C-S: COC(=O)N1C[CH]CC1 + C[S]; 300
C-S: COC(=O)N1CCC([S])C1 + methyl radical, [CH3]; 312
C-H: [CH2]OC(=O)N1CCC(SC)C1 + hydrogen atom, [H]; 414
C-H: COC(=O)N1[CH]CC(SC)C1 + hydrogen atom, [H]; 387
C-H: COC(=O)N1C[CH]C(SC)C1 + hydrogen atom, [H]; 409
C-H: COC(=O)N1CC[C](SC)C1 + hydrogen atom, [H]; 387
C-H: [CH2]SC1CCN(C(=O)OC)C1 + hydrogen atom, [H]; 392
C-H: COC(=O)N1[CH]C(SC)CC1 + hydrogen atom, [H]; 378